Conformers of CC(=O)NCC(=O)O/N=C\CC(=O)O (calculated, gas phase, atoms numbered as in the SMILES, hydrogens last, from a machine-learned potential, ±0.4 kJ/mol):

{"conformer": "1", "shape": "C1-C2-N4-C5 10°; C2-N4-C5-C6 80°; N4-C5-C6-O7 -139°; C5-C6-O8-N9 -179°; C6-O8-N9-C10 153°; hydrogen bond O14-H···O3 1.77 Å", "energy_above_the_lowest_kj_per_mol": 0.0}
{"conformer": "2", "shape": "C1-C2-N4-C5 -174°; C2-N4-C5-C6 62°; N4-C5-C6-O7 27°; C5-C6-O8-N9 -176°; C6-O8-N9-C10 -94°; hydrogen bond O14-H···O3 1.76 Å", "energy_above_the_lowest_kj_per_mol": 0.6}
{"conformer": "3", "shape": "C1-C2-N4-C5 177°; C2-N4-C5-C6 -173°; N4-C5-C6-O7 -1°; C5-C6-O8-N9 0°; C6-O8-N9-C10 -179°", "energy_above_the_lowest_kj_per_mol": 1.2}
{"conformer": "4", "shape": "C1-C2-N4-C5 178°; C2-N4-C5-C6 -175°; N4-C5-C6-O7 -2°; C5-C6-O8-N9 178°; C6-O8-N9-C10 176°", "energy_above_the_lowest_kj_per_mol": 4.7}
{"conformer": "5", "shape": "C1-C2-N4-C5 166°; C2-N4-C5-C6 -87°; N4-C5-C6-O7 -4°; C5-C6-O8-N9 0°; C6-O8-N9-C10 -179°", "energy_above_the_lowest_kj_per_mol": 5.0}